Calculated positions (Å) and forces (eV/Å, ±0.009), distorted molecules. Atoms in the order of the SMILES, hydrogens last

**C=C(C)[C@@H](O)[C@@H](O)Cc1ccccc1**

Energy above the relaxed shape: 5.257 eV

atom x y z Fx Fy Fz
C1 0.223 -0.549 3.754 -2.455 1.170 -1.481
C2 -0.754 -0.782 2.851 1.674 1.814 -3.180
C3 -1.077 -2.106 2.224 -0.976 -1.136 4.371
C4 -1.257 0.358 1.926 0.138 1.446 0.385
O5 -0.864 1.638 2.349 -0.025 2.495 0.687
C6 -0.811 0.338 0.467 -4.773 -5.105 -0.744
O7 -1.618 1.283 -0.169 1.173 2.447 -2.852
C8 0.621 0.218 0.165 -3.482 13.175 -3.371
C9 0.906 0.336 -1.253 0.119 -2.636 -2.356
C10 1.130 1.464 -1.988 -0.018 2.992 -1.949
C11 1.346 1.549 -3.533 -1.697 -6.956 8.235
C12 1.368 0.328 -4.063 -0.987 -5.216 -0.770
C13 1.049 -1.050 -3.356 0.684 6.800 3.603
C14 0.846 -0.961 -1.919 1.825 5.935 -7.152
H15 0.543 -1.306 4.369 1.076 -1.593 1.206
H16 0.427 0.478 3.954 0.363 0.406 0.341
H17 -0.657 -2.768 3.088 -1.217 0.133 -1.747
H18 -2.199 -2.146 2.165 1.023 -0.556 -0.045
H19 -0.641 -2.439 1.316 0.544 0.383 -0.813
H20 -2.354 0.371 1.937 -0.009 -0.544 -0.232
H21 -1.258 2.380 1.777 0.699 -2.268 1.038
H22 -1.428 -0.619 0.125 1.939 0.700 0.250
H23 -1.299 1.432 -1.143 -0.686 -0.563 2.772
H24 0.937 -0.489 0.591 4.714 -10.419 5.573
H25 1.046 1.120 0.703 -0.009 -0.758 -0.465
H26 1.076 2.476 -1.469 0.256 -1.450 -0.505
H27 1.515 2.381 -3.951 1.182 6.016 -3.133
H28 1.513 0.101 -5.111 0.205 0.652 -0.256
H29 1.154 -1.906 -3.912 -0.048 -1.866 -1.047
H30 0.671 -1.797 -1.497 -1.232 -5.496 3.642

**CSC(=O)CCC(=O)c1ccc(C(F)(F)F)cc1**

Energy above the relaxed shape: 0.478 eV

atom x y z Fx Fy Fz
C1 -1.218 -4.806 -2.530 0.484 -1.515 0.341
S2 -1.398 -4.602 -0.709 0.328 -0.307 -1.156
C3 -1.594 -2.868 -0.718 -0.382 0.450 0.421
O4 -1.621 -2.180 -1.712 0.190 -0.108 -0.042
C5 -1.872 -2.312 0.667 0.574 -0.269 0.551
C6 -1.505 -0.840 0.771 0.226 -0.663 -0.561
C7 -0.004 -0.650 0.632 -1.009 0.214 0.519
O8 0.724 -1.605 0.568 0.706 -0.610 -0.168
C9 0.515 0.735 0.621 0.185 0.609 -0.269
C10 -0.343 1.849 0.723 4.717 0.493 -0.634
C11 0.248 3.134 0.657 -3.694 0.716 0.672
C12 1.578 3.303 0.549 1.584 0.703 0.247
C13 2.219 4.673 0.526 -1.091 0.819 -1.371
F14 2.753 4.938 -0.680 -0.190 -0.255 -0.402
F15 1.325 5.676 0.743 0.365 -0.729 0.199
F16 3.212 4.819 1.354 0.613 -0.138 1.343
C17 2.425 2.212 0.484 -0.543 -1.408 -0.434
C18 1.905 0.909 0.466 -0.289 1.298 0.559
H19 -1.042 -5.908 -2.725 -0.215 1.277 0.330
H20 -0.366 -4.239 -2.909 -0.175 -0.016 0.244
H21 -2.124 -4.500 -3.023 -0.242 0.154 -0.084
H22 -2.941 -2.452 0.833 -0.018 0.021 0.102
H23 -1.314 -2.902 1.435 -0.502 0.375 -0.641
H24 -1.861 -0.448 1.707 -0.056 0.348 0.448
H25 -1.973 -0.291 -0.035 -0.266 0.199 -0.169
H26 -1.338 1.744 0.805 -3.243 -0.306 0.325
H27 -0.442 4.032 0.765 1.099 -1.246 -0.265
H28 3.464 2.369 0.368 0.898 0.070 0.020
H29 2.565 0.060 0.424 -0.055 -0.175 -0.124